# Reaction enthalpies from bond strengths, calculated (gas phase, 298.15 K, bond dissociation enthalpies in kcal/mol, ±0.6 kcal/mol)

O=C1C=CC(=O)C(c2ccc([N+](=O)[O-])cc2)=C1 + F → O=C1C=CC(=O)C(c2ccc(F)cc2)=C1 + O=[NH+][O-]: ΔH 12.2 kcal/mol
  broken: C-N in O=C1C=CC(=O)C(c2ccc([N+](=O)[O-])cc2)=C1 73.0, F-H in F 136.3
  formed: C-F in O=C1C=CC(=O)C(c2ccc(F)cc2)=C1 126.7, N-H in O=[NH+][O-] 70.4

C#CCCC(C=O)c1ccc(Cl)cc1 + CCl → C + C#CCCC(Cl)(C=O)c1ccc(Cl)cc1: ΔH -2.8 kcal/mol
  broken: H-C in C#CCCC(C=O)c1ccc(Cl)cc1 82.6, C-Cl in CCl 83.6
  formed: H-C in C 104.7, C-Cl in C#CCCC(Cl)(C=O)c1ccc(Cl)cc1 64.3

C=CC(OC=CCC)c1ccc([N+](=O)[O-])cc1 + [H][H] → C=CCOC=CCC + O=[N+]([O-])c1ccccc1: ΔH -4.9 kcal/mol
  broken: C-C in C=CC(OC=CCC)c1ccc([N+](=O)[O-])cc1 86.1, H-H in [H][H] 104.1
  formed: C-H in C=CCOC=CCC 81.7, C-H in O=[N+]([O-])c1ccccc1 113.4